## Computed reaction energies (gas phase, 298.15 K, ±2 kJ/mol)

reaction: type; ΔH (kJ/mol)
C#CCC=CC(N)=O + [H][H] -> C#CCCCC(N)=O: hydrogenation of the C=C bond; -121
C#CCC=CC(N)=O + Br -> C#CCCC(Br)C(N)=O: addition of hydrogen bromide to the C=C bond; -63
C#CCC=CC(N)=O + Cl -> C#CCCC(Cl)C(N)=O: addition of hydrogen chloride to the C=C bond; -57
C#CCC=CC(N)=O + O -> C#CCCC(O)C(N)=O: addition of water to the C=C bond; -46
C#CCC=CC(N)=O + O -> C#CCC=CC(=O)O + N: hydrolysis of the C(=O)-N bond; 4
C#CCC=CC(N)=O + O -> C#CCC(O)CC(N)=O: addition of water to the C=C bond; -56
C#CCC=CC(N)=O + ClCl -> C#CC(Cl)C=CC(N)=O + Cl: chlorination of a saturated carbon; -103
C#CCC=CC(N)=O + C -> C#C + CCC=CC(N)=O: exchange of groups with methane; 28
C#CCC=CC1CC1 + Br -> C#CCCC(Br)C1CC1: addition of hydrogen bromide to the C=C bond; -82
C#CCC=CC1CC1 + ClCl -> C#CC(Cl)C=CC1CC1 + Cl: chlorination of a saturated carbon; -108
C#CCC=CC1CC1 + C -> C#CCC + C=CC1CC1: exchange of groups with methane; 18
C#CCC=CC1CC1 + [H][H] -> C#CCC=CCCC: opening of the three-membered ring with hydrogen; -152
C#CCC=CC1CC1 + [H][H] -> C#CCCCC1CC1: hydrogenation of the C=C bond; -122
C#CCC=CC1CC1 + Br -> C#CCC(Br)CC1CC1: addition of hydrogen bromide to the C=C bond; -77
C#CCC=CC1CC1 + Cl -> C#CCC(Cl)CC1CC1: addition of hydrogen chloride to the C=C bond; -69
C#CCC=CC1CC1 + O -> C#CCC(O)CC1CC1: addition of water to the C=C bond; -51